# Bond dissociation enthalpy by substituent (computed, isolated molecules, 298.15 K, ±0.5 kcal/mol)

| substituent | molecule | product | bond dissociation enthalpy (kcal/mol) |
| --- | --- | --- | --- |
| dimethylamino | CC(=O)C(O)C(=O)OCN(C)C | CC(=O)[CH]O + CN(C)CO[C]=O | 70.2 |
| cyclopropyl | CC(=O)C(O)C(=O)OCC1CC1 | CC(=O)[CH]O + O=[C]OCC1CC1 | 71.6 |
| ethyl | CCCOC(=O)C(O)C(C)=O | CCCO[C]=O + CC(=O)[CH]O | 71.7 |
| vinyl | C=CCOC(=O)C(O)C(C)=O | C=CCO[C]=O + CC(=O)[CH]O | 71.7 |
| acetoxy | CC(=O)OCOC(=O)C(O)C(C)=O | CC(=O)OCO[C]=O + CC(=O)[CH]O | 71.8 |
| ethynyl | C#CCOC(=O)C(O)C(C)=O | C#CCO[C]=O + CC(=O)[CH]O | 72.1 |
| trifluoromethyl | CC(=O)C(O)C(=O)OCC(F)(F)F | CC(=O)[CH]O + O=[C]OCC(F)(F)F | 72.8 |
| cyano | CC(=O)C(O)C(=O)OCC#N | CC(=O)[CH]O + N#CCO[C]=O | 73.7 |

| substituent | molecule | product | bond dissociation enthalpy (kcal/mol) |
| --- | --- | --- | --- |
| methylthio | CSc1cccc(CN)c1 | CSc1[c]ccc(CN)c1 + [H] | 112.4 |
| aminomethyl | NCc1cccc(CN)c1 | NCc1[c]ccc(CN)c1 + [H] | 112.7 |
| methoxy | COc1cccc(CN)c1 | COc1[c]ccc(CN)c1 + [H] | 113.1 |
| hydroxy | NCc1cccc(O)c1 | NCc1cc[c]c(O)c1 + [H] | 113.9 |
| ethynyl | C#Cc1cccc(CN)c1 | C#Cc1[c]ccc(CN)c1 + [H] | 114.1 |
| trifluoromethyl | NCc1cccc(C(F)(F)F)c1 | NCc1cc[c]c(C(F)(F)F)c1 + [H] | 114.3 |
| chloro | NCc1cccc(Cl)c1 | NCc1cc[c]c(Cl)c1 + [H] | 114.6 |
| fluoro | NCc1cccc(F)c1 | NCc1cc[c]c(F)c1 + [H] | 115.3 |

| substituent | molecule | product | bond dissociation enthalpy (kcal/mol) |
| --- | --- | --- | --- |
| vinyl | C=CCC#CCC(=O)OC | [CH2]C=C + [C]#CCC(=O)OC | 111.3 |
| cyano | COC(=O)CC#CCC#N | [C]#CCC(=O)OC + [CH2]C#N | 114.8 |
| methylthio | COC(=O)CC#CCSC | [C]#CCC(=O)OC + [CH2]SC | 117.7 |
| chloro | COC(=O)CC#CCCl | [C]#CCC(=O)OC + [CH2]Cl | 120.7 |
| nitro | COC(=O)CC#CC[N+](=O)[O-] | [C]#CCC(=O)OC + [CH2][N+](=O)[O-] | 121.6 |
| ethyl | CCCC#CCC(=O)OC | [CH2]CC + [C]#CCC(=O)OC | 126.0 |
| benzyl | COC(=O)CC#CCCc1ccccc1 | [C]#CCC(=O)OC + [CH2]Cc1ccccc1 | 127.2 |
| methylsulfonyl | COC(=O)CC#CCS(C)(=O)=O | [C]#CCC(=O)OC + [CH2]S(C)(=O)=O | 128.5 |